## Bonds broken and formed, calculated (isolated molecules, 298.15 K, bond dissociation enthalpies in kJ/mol, from a machine-learned potential, ±2 kJ/mol)

C=CCNc1cccc(N)c1 + water, O -> allyl alcohol, C=CCO + Nc1cccc(N)c1
Broken: C-N in C=CCNc1cccc(N)c1 244.0, O-H in water, O 496.4
Formed: C-O in allyl alcohol, C=CCO 331.2, N-H in Nc1cccc(N)c1 379.6
ΔH = 740.4 - 710.8 = 29.6 kJ/mol

C=CCNc1cccc(OC(C)=O)c1 + bromine, BrBr -> C=CCNc1cccc(Br)c1 + CC(=O)OBr
Broken: C-O in C=CCNc1cccc(OC(C)=O)c1 418.0, Br-Br in bromine, BrBr 192.5
Formed: C-Br in C=CCNc1cccc(Br)c1 344.7, O-Br in CC(=O)OBr 177.8
ΔH = 610.5 - 522.5 = 88.0 kJ/mol

C=CCNc1ccccc1 + hydrogen bromide, Br -> bromobenzene, Brc1ccccc1 + C=CCN
Broken: C-N in C=CCNc1ccccc1 421.3, Br-H in hydrogen bromide, Br 364.7
Formed: C-Br in bromobenzene, Brc1ccccc1 343.3, N-H in C=CCN 420.2
ΔH = 786.0 - 763.5 = 22.5 kJ/mol